Conformers of C1CC([C@@H]2O[C@@H]2C2CC2)C1, calculated (gas phase, atoms numbered as in the SMILES, hydrogens last, ±0.4 kJ/mol):

conformer,shape,relative energy (kJ/mol)
1,C2-C3-C4-O5 172°; O5-C6-C7-C8 61°,0.00
2,C2-C3-C4-O5 -91°; O5-C6-C7-C8 168°,0.58
3,C2-C3-C4-O5 -177°; O5-C6-C7-C8 -9°,3.19
4,C2-C3-C4-O5 -77°; O5-C6-C7-C8 20°,6.01
5,C2-C3-C4-O5 -86°; O5-C6-C7-C8 -127°,11.25